# Enthalpies of isomers, calculated (isolated molecules, 298.15 K)

## C8H13BO2 (±0.2 kcal/mol)

isomer,enthalpy above the lowest of these (kcal/mol)
CC/C=C/C=C\C=C/B(O)O,3.4
CC/C=C/C=C\C=C\B(O)O,1.5
CC/C=C/C=C/C=C\B(O)O,1.4
CC/C=C/C=C/C=C/B(O)O,0.0

## C5H13NO4S (±0.5 kcal/mol)

isomer,enthalpy above the lowest of these (kcal/mol)
COC(CN)(OC)S(C)(=O)=O,33.5
CS(=O)(=O)COCOCCN,32.8
CO[C@@](O)(CN)CS(C)(=O)=O,12.7
NCCCCCOS(=O)(=O)O,0.0

## C15H22N2O2 (±0.3 kcal/mol)

isomer,enthalpy above the lowest of these (kcal/mol)
c1noc(CO[C@@H]2C[C@@H]3CCC[C@H]4CCC[C@@]43C2)n1,22.3
c1noc(CO[C@@H]2C[C@@H]3CCC[C@@H]4CCC[C@@]43C2)n1,1.7
c1noc(CO[C@@H]2C[C@H]3CCC[C@@H]4CCC[C@@]43C2)n1,0.3
c1noc(CO[C@@H]2C[C@@H]3CCC[C@H]4CCC[C@]43C2)n1,0.0

## C3H10NO3P (±0.4 kcal/mol)

isomer,enthalpy above the lowest of these (kcal/mol)
COP(OC)OCN,58.7
NCCCP(=O)(O)O,0.0

## C14H14O3 (±0.3 kcal/mol)

isomer,enthalpy above the lowest of these (kcal/mol)
C#CC[C@@H]1C(=O)OC[C@@H]1c1ccc(OC)cc1,0.2
C#CC[C@@H]1C(=O)OC[C@H]1c1ccc(OC)cc1,0.0

## C4H9NO3S (±0.4 kcal/mol)

isomer,enthalpy above the lowest of these (kcal/mol)
CS(=O)(=O)C/C=N/CO,12.8
CS(=O)(=O)CC(=N)CO,5.7
CS(=O)(=O)CC(=O)CN,0.0